# Bond lengths and angles of CS(=O)(=O)c1ccnc(/C=N\O)n1, calculated (gas phase, atoms numbered as in the SMILES, hydrogens last)

{"bond": "C1-S2", "length_angstrom": 1.759}
{"bond": "S2=O3", "length_angstrom": 1.430}
{"bond": "S2=O4", "length_angstrom": 1.432}
{"bond": "S2-C5", "length_angstrom": 1.793}
{"bond": "C5:C6", "length_angstrom": 1.387}
{"bond": "C6:C7", "length_angstrom": 1.386}
{"bond": "C7:N8", "length_angstrom": 1.334}
{"bond": "N8:C9", "length_angstrom": 1.342}
{"bond": "C9-C10", "length_angstrom": 1.463}
{"bond": "C10=N11", "length_angstrom": 1.290}
{"bond": "N11-O12", "length_angstrom": 1.359}
{"bond": "C9:N13", "length_angstrom": 1.342}
{"bond": "N13:C5", "length_angstrom": 1.323}

{"angle": "C1-S2-O3", "value_degrees": 108.9}
{"angle": "C1-S2-O4", "value_degrees": 109.5}
{"angle": "C1-S2-C5", "value_degrees": 103.2}
{"angle": "O3-S2-O4", "value_degrees": 120.5}
{"angle": "O3-S2-C5", "value_degrees": 107.1}
{"angle": "O4-S2-C5", "value_degrees": 106.2}
{"angle": "S2-C5-C6", "value_degrees": 119.1}
{"angle": "S2-C5-N13", "value_degrees": 116.6}
{"angle": "C6-C5-N13", "value_degrees": 124.2}
{"angle": "C5-C6-C7", "value_degrees": 115.3}
{"angle": "C6-C7-N8", "value_degrees": 122.1}
{"angle": "C7-N8-C9", "value_degrees": 117.5}
{"angle": "N8-C9-C10", "value_degrees": 119.3}
{"angle": "N8-C9-N13", "value_degrees": 124.9}